## Calculated bonds broken and formed (isolated molecules, 298.15 K, bond dissociation enthalpies in kcal/mol, ±0.6 kcal/mol)

C=CCc1cccc(C(=O)O)c1 + BrBr -> O=C(O)c1cccc(Br)c1 + C=CCBr; broken C-C in C=CCc1cccc(C(=O)O)c1 88.6, Br-Br in BrBr 46.0; formed C-Br in O=C(O)c1cccc(Br)c1 81.8, C-Br in C=CCBr 56.1; ΔH 134.6 - 137.9 = -3.3 kcal/mol